Geometry of CC(=O)[C@H](O)CC(=O)CO, C6H10O4 (calculated, gas phase, Å, at the energy minimum)

Rotational constants (GHz): 2.222, 0.843, 0.778

20
C6H10O4
C 0.86 0.66 -0.62
O 0.32 0.24 -1.63
H -1.98 -2.95 -0.52
C 0.87 -0.14 0.66
H 0.98 2.60 0.17
H -0.52 -2.93 0.51
H -1.95 1.00 1.07
H 0.91 2.05 -2.42
C -1.50 -1.03 0.26
C 1.49 2.02 -0.61
H -0.51 -0.88 2.12
O -2.55 -0.51 -0.02
C -1.09 -2.38 -0.24
H 1.48 0.35 1.42
H 1.30 -1.12 0.45
H 2.54 1.91 -0.29
O 1.42 2.64 -1.85
H -0.46 -2.25 -1.12
C -0.55 -0.28 1.20
O -1.06 0.99 1.47